Distorted molecules: computed positions (Å) and forces (eV/Å, ±0.009); atoms in the order of the SMILES, hydrogens last

**FC1C=CC=C1**

Energy above the relaxed shape: 5.81 eV

atom x y z Fx Fy Fz
F1 -0.50 2.15 -0.03 -0.86 9.39 -2.29
C2 -0.51 0.96 0.13 -1.37 -4.53 8.26
C3 -0.88 0.03 -0.73 -2.30 -6.48 -6.58
C4 -0.09 -1.08 -0.80 2.77 5.12 5.73
C5 1.17 -0.89 0.39 -14.92 13.61 -5.15
C6 0.65 0.49 0.75 7.78 -6.73 3.69
H7 -1.50 0.68 1.19 2.09 0.52 -2.00
H8 -1.80 0.04 -1.30 0.12 0.42 -0.16
H9 -0.06 -1.88 -1.35 -0.71 -4.26 -3.09
H10 1.78 -1.52 0.53 8.33 -7.77 2.48
H11 1.22 0.89 1.62 -0.94 0.72 -0.89

**CC(=O)CC(=O)CC1CC1**

Energy above the relaxed shape: 0.44 eV

atom x y z Fx Fy Fz
C1 -2.72 -1.17 1.36 -0.07 0.34 0.60
C2 -1.60 -0.13 1.59 -4.17 -1.09 -1.85
O3 -0.83 -0.25 2.45 3.20 -0.37 3.01
C4 -1.64 1.05 0.71 0.36 1.17 -0.70
C5 -0.77 0.69 -0.49 2.28 1.63 2.99
O6 -1.20 0.18 -1.44 -1.56 -1.64 -3.22
C7 0.73 0.98 -0.30 -0.43 0.87 -1.26
C8 1.61 0.34 -1.33 -1.32 -0.74 -0.01
C9 3.01 0.07 -1.04 0.84 -0.58 1.52
C10 2.04 -1.11 -1.08 0.08 1.41 1.54
H11 -2.54 -2.08 1.96 -0.05 0.52 -0.28
H12 -2.76 -1.41 0.31 -0.01 -0.20 -0.50
H13 -3.71 -0.73 1.62 0.73 -0.23 -0.06
H14 -1.19 1.89 1.26 -0.27 -0.10 -0.28
H15 -2.63 1.28 0.31 0.04 -0.02 0.29
H16 1.00 0.66 0.68 0.27 -0.14 0.92
H17 0.84 2.09 -0.34 -0.07 -0.58 0.22
H18 1.34 0.53 -2.35 -0.06 0.19 -0.18
H19 3.35 0.33 -0.01 0.01 -0.08 -1.05
H20 3.74 0.10 -1.83 0.13 0.21 0.05
H21 2.12 -1.75 -1.89 -0.02 -0.92 -1.17
H22 1.77 -1.57 -0.12 0.09 0.36 -0.58

**C(=C/[C@H]1C[C@@H]1C1CCC1)/c1ccccc1**

Energy above the relaxed shape: 0.42 eV

atom x y z Fx Fy Fz
C1 0.45 0.72 -2.56 -0.19 1.58 -1.63
C2 1.29 -0.04 -1.89 0.68 -0.39 -0.13
C3 0.98 -0.92 -0.79 -1.09 -0.79 1.58
C4 1.93 -1.99 -0.38 0.12 -2.10 0.35
C5 1.75 -0.83 0.53 1.02 0.60 -0.69
C6 1.08 -0.94 1.83 -0.82 -0.13 0.92
C7 0.51 0.32 2.54 0.20 0.34 -0.32
C8 0.92 -0.27 3.91 1.10 -0.09 -1.28
C9 1.93 -1.19 3.13 -2.09 -0.25 -0.09
C10 -0.97 0.95 -2.25 0.40 0.14 -0.05
C11 -1.42 1.10 -0.92 -1.53 -0.32 -2.10
C12 -2.80 1.27 -0.74 0.67 0.09 2.24
C13 -3.72 1.39 -1.75 -0.40 0.21 -0.06
C14 -3.22 1.33 -3.03 -0.33 -0.25 -1.31
C15 -1.88 1.09 -3.31 -0.24 0.26 0.77
H16 0.84 1.29 -3.45 -0.48 -0.71 1.04
H17 2.31 -0.09 -2.22 0.34 0.11 -0.15
H18 -0.08 -1.19 -0.61 0.43 0.29 -0.35
H19 1.53 -2.99 -0.02 0.37 1.46 -0.60
H20 2.86 -2.12 -0.95 -0.36 0.28 0.29
H21 2.58 -0.11 0.51 -0.25 -0.10 0.00
H22 0.27 -1.69 1.76 0.29 0.14 0.10
H23 -0.53 0.59 2.36 -0.17 -0.14 0.09
H24 1.10 1.21 2.27 0.03 -0.31 0.20
H25 1.31 0.37 4.67 0.41 0.62 0.30
H26 0.14 -0.82 4.36 -0.95 -0.83 0.26
H27 2.04 -2.21 3.45 0.06 -0.31 0.15
H28 2.87 -0.74 3.01 1.44 0.76 -0.02
H29 -0.76 1.03 -0.10 0.62 -0.01 0.72
H30 -3.12 1.33 0.30 -0.17 0.07 -0.14
H31 -4.78 1.58 -1.54 0.71 -0.20 -0.16
H32 -3.93 1.41 -3.85 0.13 0.08 -0.07
H33 -1.53 1.04 -4.34 0.01 -0.09 0.11

**C[S@](=O)C[C@H](Br)C=O**

Energy above the relaxed shape: 5.04 eV

atom x y z Fx Fy Fz
C1 -1.61 -1.46 1.15 -2.45 -3.52 -10.85
S2 -0.07 -1.07 0.79 1.04 -5.03 -10.34
O3 0.40 -0.73 1.99 4.98 3.55 10.81
C4 -0.26 0.40 -0.10 -2.34 -4.66 -6.16
C5 0.88 1.08 -0.34 8.37 2.23 -2.97
Br6 0.83 3.03 -0.96 -0.40 -1.21 0.53
C7 1.83 0.43 -1.58 -0.70 2.52 2.91
O8 1.52 -0.47 -2.23 -1.43 -2.50 -1.61
H9 -1.72 -2.24 1.69 -0.33 -5.04 3.52
H10 -1.93 -0.67 1.49 -4.22 8.11 4.27
H11 -2.27 -1.64 0.05 1.85 0.32 3.12
H12 -0.87 0.93 0.34 -5.86 5.43 5.84
H13 -0.94 0.42 -1.04 1.39 -1.27 0.60
H14 1.60 1.09 0.49 -0.46 0.30 0.00
H15 2.79 0.90 -1.73 0.55 0.78 0.33

**CC(=O)O[C@H](CC(F)(F)F)[C@H]1CO1**

Energy above the relaxed shape: 0.28 eV

atom x y z Fx Fy Fz
C1 1.34 3.09 -1.10 -0.11 0.06 0.06
C2 1.04 1.63 -1.12 -0.40 -0.10 0.30
O3 1.30 0.86 -1.99 0.55 -0.53 -1.22
O4 0.40 1.24 -0.02 -0.55 0.47 1.32
C5 0.08 -0.14 0.14 1.51 -0.90 -1.89
C6 -1.23 -0.40 -0.62 0.44 -0.29 0.26
C7 -1.64 -1.86 -0.64 -0.35 1.08 1.02
F8 -0.65 -2.65 -0.98 0.75 -0.65 -0.48
F9 -2.05 -2.27 0.58 -0.17 0.06 -0.25
F10 -2.64 -2.04 -1.49 -0.37 -0.26 -0.25
C11 0.00 -0.41 1.58 -0.20 -1.06 0.58
C12 0.50 -1.72 2.13 -1.27 1.75 0.99
O13 1.21 -0.49 2.26 1.42 -0.26 0.26
H14 0.39 3.65 -1.05 0.56 -0.15 0.08
H15 1.97 3.29 -0.23 -0.23 0.20 -0.01
H16 1.89 3.32 -2.00 0.01 0.23 -0.17
H17 0.95 -0.74 -0.33 -1.58 0.81 0.80
H18 -1.05 -0.12 -1.66 -0.16 0.14 -0.04
H19 -2.04 0.20 -0.18 0.09 -0.16 -0.21
H20 -0.73 0.12 2.15 -0.68 0.22 0.11
H21 0.88 -2.43 1.47 0.65 -0.76 -0.84
H22 0.07 -2.08 3.07 0.09 0.10 -0.41

**CSCC(=O)SCBr**

Energy above the relaxed shape: 0.27 eV

atom x y z Fx Fy Fz
C1 -0.99 0.08 -2.33 -0.73 0.24 1.04
S2 -1.32 -1.33 -1.24 0.45 0.05 0.07
C3 0.36 -1.55 -0.50 -0.14 0.54 -2.48
C4 0.64 -0.36 0.30 1.45 3.48 0.78
O5 1.18 0.68 -0.11 -1.12 -2.31 0.43
S6 0.13 -0.48 2.00 -0.46 -1.58 -0.17
C7 0.50 1.10 2.60 -0.37 0.74 -0.62
Br8 -0.91 2.40 2.25 -0.17 0.15 0.07
H9 -0.26 -0.16 -3.06 0.64 -0.08 -0.45
H10 -0.74 0.98 -1.74 0.01 -0.45 -0.38
H11 -1.95 0.22 -2.81 -0.11 0.21 -0.17
H12 0.27 -2.44 0.06 0.24 -0.90 0.54
H13 1.10 -1.57 -1.34 -0.58 -0.36 0.85
H14 1.33 1.47 2.06 0.77 0.35 -0.26
H15 0.65 1.08 3.65 0.10 -0.08 0.76